Conformers, calculated (gas phase, atoms numbered as in the SMILES, hydrogens last, ±0.1 kcal/mol):

COC(=O)S[C@@H]1OC[C@@H](S(N)(=O)=O)[C@H](CF)C[C@@]1(F)S(N)(=O)=O:

| conformer | shape | ΔE (kcal/mol) |
| --- | --- | --- |
| 1 | C1-O2-C3-O4 1°; O2-C3-S5-C6 -1°; C3-S5-C6-O7 -80°; C8-C9-S10-N11 -49°; C9-S10-N11-H31 -117° | 0.00 |
| 2 | C1-O2-C3-O4 -1°; O2-C3-S5-C6 175°; C3-S5-C6-O7 -77°; C8-C9-S10-N11 -166°; C9-S10-N11-H31 66° | 0.29 |
| 3 | C1-O2-C3-O4 -1°; O2-C3-S5-C6 175°; C3-S5-C6-O7 -78°; C8-C9-S10-N11 69°; C9-S10-N11-H31 -114° | 0.92 |
| 4 | C1-O2-C3-O4 0°; O2-C3-S5-C6 -9°; C3-S5-C6-O7 -75°; C8-C9-S10-N11 -41°; C9-S10-N11-H31 -123° | 1.87 |
| 5 | C1-O2-C3-O4 -1°; O2-C3-S5-C6 175°; C3-S5-C6-O7 -79°; C8-C9-S10-N11 71°; C9-S10-N11-H31 -115° | 2.66 |

COC(=O)S[C@@H]1OC[C@@H](S(N)(=O)=O)[C@H](CF)C[C@]1(F)S(N)(=O)=O:

| conformer | shape | ΔE (kcal/mol) |
| --- | --- | --- |
| 1 | C1-O2-C3-O4 -1°; O2-C3-S5-C6 176°; C3-S5-C6-O7 -82°; C8-C9-S10-N11 72°; C9-S10-N11-H31 -80° | 0.00 |
| 2 | C1-O2-C3-O4 -2°; O2-C3-S5-C6 -10°; C3-S5-C6-O7 -68°; C8-C9-S10-N11 67°; C9-S10-N11-H31 -55°; hydrogen bond N11-H···O7 2.29 Å | 1.30 |
| 3 | C1-O2-C3-O4 -1°; O2-C3-S5-C6 176°; C3-S5-C6-O7 -84°; C8-C9-S10-N11 -54°; C9-S10-N11-H31 -117° | 2.64 |
| 4 | C1-O2-C3-O4 -1°; O2-C3-S5-C6 179°; C3-S5-C6-O7 -83°; C8-C9-S10-N11 -46°; C9-S10-N11-H31 -116° | 4.32 |
| 5 | C1-O2-C3-O4 2°; O2-C3-S5-C6 161°; C3-S5-C6-O7 89°; C8-C9-S10-N11 -58°; C9-S10-N11-H31 120° | 4.73 |

COC(=O)S[C@@H]1SCS[C@@H]1C(C)=O:

| conformer | shape | ΔE (kcal/mol) |
| --- | --- | --- |
| 1 | C1-O2-C3-O4 -1°; O2-C3-S5-C6 176°; C3-S5-C6-S7 -158°; S9-C10-C11-C12 93° | 0.00 |
| 2 | C1-O2-C3-O4 -2°; O2-C3-S5-C6 180°; C3-S5-C6-S7 -156°; S9-C10-C11-C12 145° | 1.16 |
| 3 | C1-O2-C3-O4 -1°; O2-C3-S5-C6 177°; C3-S5-C6-S7 -83°; S9-C10-C11-C12 -13° | 1.80 |
| 4 | C1-O2-C3-O4 -1°; O2-C3-S5-C6 -175°; C3-S5-C6-S7 -166°; S9-C10-C11-C12 -59° | 2.14 |
| 5 | C1-O2-C3-O4 0°; O2-C3-S5-C6 177°; C3-S5-C6-S7 -96°; S9-C10-C11-C12 -70° | 2.74 |

COC(=O)S[C@@H]1SCS[C@H]1C(C)=O:

| conformer | shape | ΔE (kcal/mol) |
| --- | --- | --- |
| 1 | C1-O2-C3-O4 0°; O2-C3-S5-C6 176°; C3-S5-C6-S7 -165°; S9-C10-C11-C12 -86° | 0.00 |
| 2 | C1-O2-C3-O4 0°; O2-C3-S5-C6 178°; C3-S5-C6-S7 -162°; S9-C10-C11-C12 -150° | 1.44 |
| 3 | C1-O2-C3-O4 179°; O2-C3-S5-C6 176°; C3-S5-C6-S7 -166°; S9-C10-C11-C12 -87° | 4.03 |